# Geometry, calculated (gas phase, Å, at the energy minimum)

## COc1ccc([C@@H](C#N)CCCl)cc1, C11H12ClNO

26
C11H12ClNO
C 0.271 -0.430 -2.121
H 0.430 -1.574 3.607
H -1.661 -1.334 -2.247
C -0.919 -0.110 2.787
Cl 1.696 0.384 3.409
H -0.290 1.813 2.057
C -2.325 1.584 1.735
H 1.376 1.450 0.464
H 2.117 0.612 -1.714
C -0.971 1.021 1.743
H -2.414 -0.465 -0.059
C 1.843 -0.617 -3.875
O 0.579 -0.954 -3.333
H 0.761 -1.159 1.914
C 1.128 0.362 -1.364
H 1.936 0.461 -4.008
N -3.410 1.986 1.745
C 0.438 -0.772 2.876
H 2.654 -0.978 -3.241
C -1.415 -0.243 -0.410
C -0.562 0.549 0.365
C 0.701 0.843 -0.125
H -1.647 -0.876 2.511
H -1.205 0.283 3.762
H 1.894 -1.108 -4.840
C -1.006 -0.729 -1.638

Rotational constants (GHz): 0.851, 0.361, 0.279

## COc1ccc([C@@H](C#N)C[SiH3])cc1, C10H13NOSi

26
C10H13NOSi
H -1.830 -2.244 -4.401
C -1.222 -0.659 -1.643
H 0.105 0.171 3.162
O -1.861 -1.402 -2.582
Si 2.099 -0.814 2.116
C 1.001 0.596 2.702
C -1.172 -1.629 -3.797
H 1.595 1.048 -0.884
C -0.307 2.601 2.127
C 0.578 1.565 1.578
H -0.971 -0.691 -4.316
N -1.016 3.392 2.587
H 1.466 2.073 1.199
H -0.234 -2.158 -3.625
H 1.519 1.151 3.486
C 0.049 -0.117 -1.798
H 0.612 -0.258 -2.707
C 0.605 0.630 -0.758
C -1.364 0.296 0.563
H 1.336 -1.807 1.338
H 3.188 -0.274 1.274
C -0.083 0.839 0.427
H -1.928 0.466 1.472
H -2.921 -0.861 -0.363
H 2.687 -1.473 3.299
C -1.930 -0.443 -0.457

Rotational constants (GHz): 1.100, 0.410, 0.336

## COc1ccc(C[C@@H](C#N)C(C)=O)cc1, C12H13NO2

28
C12H13NO2
H -0.934 2.634 2.120
H 0.215 1.708 1.109
C 0.466 0.673 -4.299
O -0.657 0.621 -3.440
H 1.619 -0.453 -2.393
H -1.180 -1.935 2.092
C -0.472 0.051 -2.221
C -0.297 -1.083 0.338
H 1.269 1.269 -3.862
O -1.711 0.492 3.218
H -2.528 0.408 -1.762
C 0.737 -0.472 -1.773
H 1.759 -1.433 -0.160
H 0.121 1.144 -5.213
C -1.597 0.004 -1.395
C -0.128 1.908 2.125
C 0.811 -1.035 -0.499
H 0.278 -1.018 3.752
C 1.728 -0.244 2.480
C -1.505 -0.556 -0.132
C -0.197 -1.630 1.736
N 2.831 0.017 2.253
H 0.460 -2.499 1.766
C -0.606 0.633 2.749
H 0.728 2.294 2.680
H -2.381 -0.584 0.502
H 0.837 -0.328 -4.523
C 0.332 -0.586 2.752

Rotational constants (GHz): 1.073, 0.366, 0.330

## COc1ccc(C[C@@H](C#N)CC(C)=O)cc1, C13H15NO2

31
C13H15NO2
C 2.031 0.173 -0.840
H -2.920 2.631 2.547
H -2.584 4.053 1.527
O 1.598 -2.615 -2.156
C -0.423 -3.446 -1.204
H -2.547 0.841 -1.489
H -0.496 -4.122 -0.352
C 0.709 0.787 -0.473
H 3.256 -1.547 -0.447
C 0.885 -2.705 -1.180
H -0.737 2.754 1.887
H 2.833 0.904 -0.745
C 1.264 -2.076 0.143
H -1.236 -2.724 -1.112
H -0.342 -0.094 -2.126
C -1.793 1.845 0.239
C -1.667 1.039 -0.893
N 3.111 -0.300 2.427
H -0.524 -3.996 -2.133
C -0.670 2.127 1.012
H 2.007 -0.156 -1.877
O -3.043 2.310 0.499
C 2.399 -1.059 0.019
C -3.191 3.151 1.627
H 1.561 -2.889 0.812
H 0.383 -1.615 0.592
C -0.431 0.521 -1.238
H -4.240 3.423 1.660
H 1.431 1.825 1.259
C 0.567 1.598 0.648
C 2.808 -0.641 1.364

Rotational constants (GHz): 0.783, 0.328, 0.264